# Computed heats of reaction (isolated molecules, 298.15 K, ±3 kJ/mol)

reaction	type	heat of reaction (kJ/mol)
CC(=O)NC(C)=CCN + water (O) ⇌ CC(=O)NC(C)(O)CCN	addition of water to the C=C bond	-70.1
CC(=O)NC(C)=CCN + 1,3-butadiene (C=CC=C) ⇌ CC(=O)NC1(C)CC=CCC1CN	Diels-Alder reaction with 1,3-butadiene	-153.8